Conformers, calculated (isolated molecules, atoms numbered as in the SMILES, hydrogens last, ±0.1 kcal/mol)

CC(C)CBc1ccc([N+](=O)[O-])cc1:

conformer: shape, relative energy (kcal/mol)
1: C1-C2-C4-B5 -172°; C2-C4-B5-C6 -159°; C4-B5-C6-C7 -180°; C8-C9-N10-O11 179°, 0.00
2: C1-C2-C4-B5 -173°; C2-C4-B5-C6 -155°; C4-B5-C6-C7 0°; C8-C9-N10-O11 -2°, 0.00
3: C1-C2-C4-B5 62°; C2-C4-B5-C6 180°; C4-B5-C6-C7 0°; C8-C9-N10-O11 -179°, 0.69
4: C1-C2-C4-B5 -59°; C2-C4-B5-C6 -78°; C4-B5-C6-C7 -5°; C8-C9-N10-O11 2°, 1.04

CCc1c(NO)[nH]c(F)c1C(C)(C)C:

1: C1-C2-C3-C4 79°; C3-C4-N5-O6 -83°; C4-N5-O6-H21 -125°; C8-C10-C11-C12 -7°, 0.00
2: C1-C2-C3-C4 82°; C3-C4-N5-O6 83°; C4-N5-O6-H21 126°; C8-C10-C11-C12 109°, 0.44
3: C1-C2-C3-C4 82°; C3-C4-N5-O6 -121°; C4-N5-O6-H21 115°; C8-C10-C11-C12 -9°, 0.73

O=C(O)C/C=C/C=C/C=C\[C@H]1CO1:

1: O1-C2-O3-H14 0°; O1-C2-C4-C5 14°; C2-C4-C5-C6 134°; C5-C6-C7-C8 -179°; C7-C8-C9-C10 -178°, 0.00
2: O1-C2-O3-H14 0°; O1-C2-C4-C5 -17°; C2-C4-C5-C6 -130°; C5-C6-C7-C8 -179°; C7-C8-C9-C10 -180°, 1.01
3: O1-C2-O3-H14 -1°; O1-C2-C4-C5 -18°; C2-C4-C5-C6 -129°; C5-C6-C7-C8 -179°; C7-C8-C9-C10 -178°, 1.05
4: O1-C2-O3-H14 1°; O1-C2-C4-C5 -85°; C2-C4-C5-C6 12°; C5-C6-C7-C8 -180°; C7-C8-C9-C10 -180°, 1.28
5: O1-C2-O3-H14 -1°; O1-C2-C4-C5 -26°; C2-C4-C5-C6 0°; C5-C6-C7-C8 -180°; C7-C8-C9-C10 -179°, 1.55

O=C(O)C/C=C/C=C\C=C/[C@H]1CO1:

1: O1-C2-O3-H14 -180°; O1-C2-C4-C5 -105°; C2-C4-C5-C6 -113°; C5-C6-C7-C8 -163°; C7-C8-C9-C10 48°; hydrogen bond O3-H···O13 1.81 Å, 0.00
2: O1-C2-O3-H14 0°; O1-C2-C4-C5 8°; C2-C4-C5-C6 125°; C5-C6-C7-C8 179°; C7-C8-C9-C10 -178°, 0.67
3: O1-C2-O3-H14 -1°; O1-C2-C4-C5 -19°; C2-C4-C5-C6 -130°; C5-C6-C7-C8 180°; C7-C8-C9-C10 -180°, 2.03
4: O1-C2-O3-H14 0°; O1-C2-C4-C5 12°; C2-C4-C5-C6 129°; C5-C6-C7-C8 180°; C7-C8-C9-C10 179°, 2.03
5: O1-C2-O3-H14 -1°; O1-C2-C4-C5 121°; C2-C4-C5-C6 -116°; C5-C6-C7-C8 -180°; C7-C8-C9-C10 -180°, 2.21

O=C(O)C\C=C/C=C/C=C/[C@H]1CO1:

1: O1-C2-O3-H14 0°; O1-C2-C4-C5 7°; C2-C4-C5-C6 155°; C5-C6-C7-C8 180°; C7-C8-C9-C10 180°, 0.00
2: O1-C2-O3-H14 -2°; O1-C2-C4-C5 103°; C2-C4-C5-C6 -81°; C5-C6-C7-C8 -179°; C7-C8-C9-C10 -180°, 0.08
3: O1-C2-O3-H14 0°; O1-C2-C4-C5 -9°; C2-C4-C5-C6 -147°; C5-C6-C7-C8 -180°; C7-C8-C9-C10 179°, 0.55
4: O1-C2-O3-H14 0°; O1-C2-C4-C5 -11°; C2-C4-C5-C6 -139°; C5-C6-C7-C8 -179°; C7-C8-C9-C10 180°, 0.59
5: O1-C2-O3-H14 1°; O1-C2-C4-C5 -109°; C2-C4-C5-C6 98°; C5-C6-C7-C8 179°; C7-C8-C9-C10 180°, 0.84

F[C@H](CS)C(F)(F)F:

1: F1-C2-C3-S4 66°; C2-C3-S4-H12 -61°; F1-C2-C5-F6 63°, 0.00
2: F1-C2-C3-S4 159°; C2-C3-S4-H12 71°; F1-C2-C5-F6 63°, 1.33
3: F1-C2-C3-S4 65°; C2-C3-S4-H12 78°; F1-C2-C5-F6 64°, 1.42
4: F1-C2-C3-S4 61°; C2-C3-S4-H12 145°; F1-C2-C5-F6 -58°, 2.13
5: F1-C2-C3-S4 161°; C2-C3-S4-H12 -75°; F1-C2-C5-F6 -57°, 2.52